Effects of one substituent (computed, gas phase):

Length of the C-C bond

| substituent | molecule | length of the C-C bond (Å) |
| --- | --- | --- |
| chloro | O=C(COO)OCCl | 1.512 |
| H | COC(=O)COO | 1.514 |
| methyl | CCOC(=O)COO | 1.514 |
| vinyl | C=CCOC(=O)COO | 1.515 |
| amino | NCOC(=O)COO | 1.515 |
| methoxycarbonyl | COC(=O)COC(=O)COO | 1.515 |
| acetyl | CC(=O)COC(=O)COO | 1.515 |
| dimethylamino | CN(C)COC(=O)COO | 1.516 |

Length of the C=O bond

| substituent | molecule | length of the C=O bond (Å) |
| --- | --- | --- |
| nitrooxy | CC(=O)CO[N+](=O)[O-] | 1.205 |
| cyano | CC(=O)CC#N | 1.206 |
| peroxycarboxy | CC(=O)CC(=O)OO | 1.207 |
| dimethoxyphosphoryloxy | COP(=O)(OC)OCC(C)=O | 1.207 |
| azidocarbonyl | CC(=O)CC(=O)N=[N+]=[N-] | 1.207 |
| methylsulfonyloxy | CC(=O)COS(C)(=O)=O | 1.207 |
| nitroamino | CC(=O)CN[N+](=O)[O-] | 1.208 |
| trifluoromethoxy | CC(=O)COC(F)(F)F | 1.208 |
| chloro | CC(=O)CCl | 1.209 |
| diazomethyl | CC(=O)CC=[N+]=[N-] | 1.209 |
| bromo | CC(=O)CBr | 1.209 |
| 4-pyridyl | CC(=O)Cc1ccncc1 | 1.210 |
| 2-thienyl | CC(=O)Cc1cccs1 | 1.210 |
| 4-nitrophenyl | CC(=O)Cc1ccc([N+](=O)[O-])cc1 | 1.210 |
| methylperoxy | COOCC(C)=O | 1.210 |
| acetyl | CC(=O)CC(C)=O | 1.210 |
| vinyl | C=CCC(C)=O | 1.210 |
| mercapto | CC(=O)CS | 1.211 |
| cyanomethyl | CC(=O)CCC#N | 1.211 |
| carboxymethyl | CC(=O)CCC(=O)O | 1.211 |
| methylsulfonyl | CC(=O)CS(C)(=O)=O | 1.211 |
| phenyl | CC(=O)Cc1ccccc1 | 1.211 |
| isopropenyl | C=C(C)CC(C)=O | 1.211 |
| ethyl | CCCC(C)=O | 1.211 |
| isopropyl | CC(=O)CC(C)C | 1.211 |
| benzyl | CC(=O)CCc1ccccc1 | 1.211 |
| allyl | C=CCCC(C)=O | 1.211 |
| 4-methoxyphenyl | COc1ccc(CC(C)=O)cc1 | 1.211 |
| 4-aminophenyl | CC(=O)Cc1ccc(N)cc1 | 1.211 |
| hydroperoxy | CC(=O)COO | 1.211 |
| tert-butyl | CC(=O)CC(C)(C)C | 1.211 |
| cyclobutyl | CC(=O)CC1CCC1 | 1.212 |
| silyl | CC(=O)C[SiH3] | 1.212 |
| hydroxy | CC(=O)CO | 1.212 |
| methylthio | CSCC(C)=O | 1.213 |
| phosphonooxy | CC(=O)COP(=O)(O)O | 1.213 |
| 2-hydroxyethyl | CC(=O)CCCO | 1.214 |
| carbamoyl | CC(=O)CC(N)=O | 1.214 |
| trimethylsilyl | CC(=O)C[Si](C)(C)C | 1.215 |
| dihydroxyboryl | CC(=O)CB(O)O | 1.219 |

| substituent | molecule | length of the C=O bond (Å) |
| --- | --- | --- |
| nitrooxy | CS(=O)(=O)CC(=O)CO[N+](=O)[O-] | 1.205 |
| cyano | CS(=O)(=O)CC(=O)CC#N | 1.206 |
| acetoxy | CC(=O)OCC(=O)CS(C)(=O)=O | 1.206 |
| methylsulfonyloxy | CS(=O)(=O)CC(=O)COS(C)(=O)=O | 1.207 |
| nitro | CS(=O)(=O)CC(=O)C[N+](=O)[O-] | 1.207 |
| acetyl | CC(=O)CC(=O)CS(C)(=O)=O | 1.207 |
| peroxycarboxy | CS(=O)(=O)CC(=O)CC(=O)OO | 1.208 |
| nitroamino | CS(=O)(=O)CC(=O)CN[N+](=O)[O-] | 1.208 |
| ethynyl | C#CCC(=O)CS(C)(=O)=O | 1.208 |
| trifluoromethyl | CS(=O)(=O)CC(=O)CC(F)(F)F | 1.208 |
| trifluoromethoxy | CS(=O)(=O)CC(=O)COC(F)(F)F | 1.208 |
| hydroperoxy | CS(=O)(=O)CC(=O)COO | 1.208 |
| chloro | CS(=O)(=O)CC(=O)CCl | 1.208 |
| carbamoyl | CS(=O)(=O)CC(=O)CC(N)=O | 1.209 |
| carboxy | CS(=O)(=O)CC(=O)CC(=O)O | 1.209 |
| bromo | CS(=O)(=O)CC(=O)CBr | 1.209 |
| 2-hydroxyethyl | CS(=O)(=O)CC(=O)CCCO | 1.209 |
| hydroxymethyl | CS(=O)(=O)CC(=O)CCO | 1.209 |
| fluoro | CS(=O)(=O)CC(=O)CF | 1.209 |
| formyl | CS(=O)(=O)CC(=O)CC=O | 1.209 |
| aminomethyl | CS(=O)(=O)CC(=O)CCN | 1.209 |
| acetamido | CC(=O)NCC(=O)CS(C)(=O)=O | 1.209 |
| methoxycarbonyl | COC(=O)CC(=O)CS(C)(=O)=O | 1.209 |
| hydroxy | CS(=O)(=O)CC(=O)CO | 1.210 |
| methoxy | COCC(=O)CS(C)(=O)=O | 1.210 |
| cyclopropyl | CS(=O)(=O)CC(=O)CC1CC1 | 1.210 |
| vinyl | C=CCC(=O)CS(C)(=O)=O | 1.210 |
| dimethylamino | CN(C)CC(=O)CS(C)(=O)=O | 1.211 |
| mercapto | CS(=O)(=O)CC(=O)CS | 1.211 |
| methylsulfonyl | CS(=O)(=O)CC(=O)CS(C)(=O)=O | 1.211 |
| amino | CS(=O)(=O)CC(=O)CN | 1.211 |
| H | CC(=O)CS(C)(=O)=O | 1.211 |
| phenyl | CS(=O)(=O)CC(=O)Cc1ccccc1 | 1.211 |
| benzyl | CS(=O)(=O)CC(=O)CCc1ccccc1 | 1.211 |
| methyl | CCC(=O)CS(C)(=O)=O | 1.211 |
| ethyl | CCCC(=O)CS(C)(=O)=O | 1.211 |
| 4-aminophenyl | CS(=O)(=O)CC(=O)Cc1ccc(N)cc1 | 1.211 |
| tert-butyl | CC(C)(C)CC(=O)CS(C)(=O)=O | 1.211 |
| isopropyl | CC(C)CC(=O)CS(C)(=O)=O | 1.211 |
| methylthio | CSCC(=O)CS(C)(=O)=O | 1.212 |